Calculated conformers (isolated molecules, atoms numbered as in the SMILES, hydrogens last, machine-learned potential, ±0.004 eV):

CNC(=O)Nc1ccc([N+](=O)[O-])cc1

conformer: shape | energy above the lowest (eV)
1: C1-N2-C3-O4 -8°; N2-C3-N5-C6 -180°; C3-N5-C6-C7 11°; C8-C9-N10-O11 0° | 0.000
2: C1-N2-C3-O4 179°; N2-C3-N5-C6 -180°; C3-N5-C6-C7 0°; C8-C9-N10-O11 1° | 0.041
3: C1-N2-C3-O4 8°; N2-C3-N5-C6 -6°; C3-N5-C6-C7 -33°; C8-C9-N10-O11 -179° | 0.055
4: C1-N2-C3-O4 151°; N2-C3-N5-C6 -45°; C3-N5-C6-C7 175°; C8-C9-N10-O11 -180° | 0.180

NC(=O)[C@H]1C=CCC[C@H]1Br

1: H11-N1-C2-O3 160°; N1-C2-C4-C5 -15° | 0.000
2: H11-N1-C2-O3 -161°; N1-C2-C4-C5 125° | 0.033
3: H11-N1-C2-O3 -154°; N1-C2-C4-C5 -149° | 0.066
4: H11-N1-C2-O3 11°; N1-C2-C4-C5 -112° | 0.116